# Reaction energies, computed (gas phase, 298.15 K, from a machine-learned potential, ±2 kJ/mol)

| reaction | type | heat of reaction (kJ/mol) | ΔG (kJ/mol) |
| --- | --- | --- | --- |
| O=C1CCC(=O)O1 + ClCl ⇌ O=C1CC(Cl)C(=O)O1 + Cl | chlorination of a saturated carbon | -97.2 | -95.4 |